## Proton affinities, calculated (gas phase, 298.15 K, machine-learned potential, ±1.9 kJ/mol)

### O=C(OCF)C(O)C(F)(F)F

ion formed	atom	proton affinity (kJ/mol)
OC(C(=[OH+])OCF)C(F)(F)F	O	771.2
O=C([OH+]CF)C(O)C(F)(F)F	O	696.1

### Fc1nc(Br)co1

ion formed	atom	proton affinity (kJ/mol)
Fc1[nH+]c(Br)co1	N	823.6

### COCC=NCNC(C)=O

ion formed	atom	proton affinity (kJ/mol)
COCC=[NH+]CNC(C)=O	N	970.1
COCC=NCNC(C)=[OH+]	O	933.3

### CC(O)CS(C)(=O)=O

ion formed	atom	proton affinity (kJ/mol)
CC(O)CS(C)(=O)=[OH+]	O	847.5

### CC(C)CC(O)CCl

ion formed	atom	proton affinity (kJ/mol)
CC(C)CC([OH2+])CCl	O	797.2

### CC(=O)NCNC(=O)OCCc1ccccc1

ion formed	atom	proton affinity (kJ/mol)
CC(=O)NCNC(=[OH+])OCCc1ccccc1	O	947.1
CC(=[OH+])NCNC(=O)OCCc1ccccc1	O	939.0

### COc1coc(N)c1

ion formed	atom	proton affinity (kJ/mol)
COc1coc([NH3+])c1	N	853.0
C[OH+]c1coc(N)c1	O	780.4